Isomers of C12H13N3O4S2, computed (gas phase, 298.15 K, ±0.3 kcal/mol):

isomer: enthalpy above the lowest of these (kcal/mol)
COCc1cccc(N[C@@H]2S[C@@H]2S(=O)(=O)c2nnco2)c1: 0.0
COCc1cccc(N[C@@H]2S[C@H]2S(=O)(=O)c2nnco2)c1: 1.2